Enthalpies of isomers, calculated (gas phase, 298.15 K):

C9H11F (±0.8 kJ/mol):

isomer: enthalpy above the lowest of these (kJ/mol)
C#CC[C@@H]1C[C@@H]1/C=C\CF: 7.3
C#CC[C@@H]1C[C@@H]1/C=C/CF: 2.0
C#CC[C@@H]1C[C@H]1/C=C\CF: 1.7
C#CC[C@@H]1C[C@H]1/C=C/CF: 0.0

C7H12F2OSi (±0.9 kJ/mol):

C=C[C@@H](OC/C=C\[SiH3])C(F)F: 7.6
C=C[C@@H](OC/C=C/[SiH3])C(F)F: 0.0

C7H14N2O2 (±2 kJ/mol):

CN(C)[C@@H]1CC[C@@H]([N+](=O)[O-])C1: 422.2
N[C@@H](C(=O)NCCO)C1CC1: 188.2
C=C(C)[C@@H](N)C(=O)NCCO: 153.1
CN(C[C@@H]1CCNC1)C(=O)O: 102.5
NC(=O)CCCCCC(N)=O: 0.0

C7H12Si (±1.5 kJ/mol):

C=C(C)[C@@H]1[C@H]2[C@H]([SiH3])[C@@H]12: 173.4
CC#C[C@@H]1CC[C@@H]1[SiH3]: 138.8
C=C(C)C(=C)/C=C/[SiH3]: 54.9
C#C/C=C/[Si](C)(C)C: 0.0

C6H11N4O3P (±3 kJ/mol):

CP(C)O/N=C(\CCO)c1nnno1: 23.3
CC(=O)ON[C@@H](c1nnno1)P(C)C: 0.0

C8H12O3 (±0.9 kJ/mol):

CC(=O)[C@@H]1CCC(=O)[C@H](O)C1: 2.1
CC(=O)[C@@H]1CCC(=O)[C@@H](O)C1: 0.0

C8H6O2 (±0.8 kJ/mol):

O=C=C/C=C\c1ccco1: 0.8
O=C=C/C=C/c1ccco1: 0.0

C15H23F3N2O3S (±1.4 kJ/mol):

O=C(N[C@@H]1CC[C@@H]2C[C@@H](OC(F)(F)F)N[C@@]2(S)C1)[C@@H]1CCCOC1: 41.3
O=C(N[C@@H]1CC[C@@H]2C[C@H](OC(F)(F)F)N[C@@]2(S)C1)[C@@H]1CCCOC1: 29.2
O=C(N[C@@H]1CC[C@@H]2C[C@@H](OC(F)(F)F)N[C@]2(S)C1)[C@H]1CCCOC1: 21.7
O=C(N[C@@H]1CC[C@@H]2C[C@H](OC(F)(F)F)N[C@]2(S)C1)[C@@H]1CCCOC1: 0.0